# Calculated geometry and vibrations (isolated molecules, Å, at the energy minimum)

## NC[C@@H](C[SiH3])C1CCC1, C7H17NSi

Frequencies (harmonic, cm-1): 67, 80, 109, 115, 139, 169, 208, 239, 264, 298, 380, 419, 513, 560, 636, 641, 749, 777, 792, 836, 858, 905, 906, 939, 950, 954, 965, 967, 972, 1002, 1029, 1068, 1097, 1110, 1149, 1168, 1200, 1216, 1239, 1256, 1262, 1266, 1272, 1296, 1309, 1345, 1366, 1408, 1423, 1458, 1482, 1489, 1512, 1517, 1665, 2229, 2241, 2248, 2972, 2996, 3022, 3041, 3044, 3066, 3067, 3069, 3070, 3110, 3112, 3129, 3506, 3589
Zero-point energy: 601.3 kJ/mol
Entropy at 298.15 K (vibrations below 60 cm^-1 counted as 60): 437.2 J/(mol K)
Rotational constants (GHz): 2.184, 0.761, 0.621

26
NC[C@@H](C[SiH3])C1CCC1 C7H17NSi
H -1.931 -1.616 0.133
C -0.217 -0.356 -0.224
N -2.078 0.165 1.316
C 2.147 0.799 -0.154
H 1.446 -0.443 2.606
H -2.741 0.549 0.655
H 0.037 0.883 -1.969
C -1.305 -0.910 0.694
C 2.928 0.432 1.127
H 3.038 1.296 1.779
H -2.625 -0.200 2.084
H 3.894 -0.053 1.012
Si -2.093 -0.212 -2.417
H 1.842 -1.468 1.211
H -0.826 -1.479 1.491
C 1.726 -0.438 1.555
H 0.402 1.222 1.085
H -1.186 1.464 -0.870
H -3.355 -0.418 -1.671
C -0.782 0.554 -1.324
H -2.382 0.673 -3.565
H 2.220 1.820 -0.523
H 2.378 0.108 -0.968
H 0.259 -1.220 -0.705
H -1.646 -1.525 -2.929
C 0.850 0.371 0.570

## NC[C@@H](C[SiH3])OC(F)(F)F, C4H10F3NOSi

Frequencies (harmonic, cm-1): 27, 63, 71, 93, 142, 211, 232, 276, 287, 334, 366, 424, 465, 505, 549, 616, 628, 651, 685, 764, 824, 833, 890, 938, 952, 970, 976, 1001, 1058, 1090, 1100, 1172, 1175, 1219, 1257, 1293, 1329, 1337, 1378, 1408, 1431, 1469, 1517, 1664, 2216, 2261, 2273, 3035, 3037, 3059, 3088, 3097, 3519, 3609
Zero-point energy: 388.0 kJ/mol
Entropy at 298.15 K (vibrations below 60 cm^-1 counted as 60): 446.8 J/(mol K)
Rotational constants (GHz): 2.053, 0.584, 0.514

20
NC[C@@H](C[SiH3])OC(F)(F)F C4H10F3NOSi
H 0.983 0.749 1.729
Si 2.497 -0.369 0.183
F -3.079 -0.280 0.610
H -0.068 -2.013 -1.534
F -3.234 1.657 1.547
H 2.296 -1.805 0.445
N 0.373 -1.119 -1.701
H 1.124 1.669 0.247
C 0.985 0.658 0.640
O -1.362 1.140 0.610
H -1.554 -0.176 -1.553
C -0.370 0.155 0.202
H 3.564 0.099 1.099
F -2.050 0.100 2.452
H -0.598 -0.791 0.699
C -2.403 0.663 1.287
H 2.981 -0.132 -1.187
H 0.590 -1.073 -2.686
H -0.171 0.892 -1.789
C -0.503 -0.024 -1.300

## NC[C@@H](Cc1ccc(Cl)cc1)[C@H]1CO1, C11H14ClNO

Frequencies (harmonic, cm-1): 36, 49, 56, 85, 125, 159, 182, 198, 229, 284, 308, 325, 382, 386, 419, 427, 493, 505, 589, 642, 665, 744, 787, 826, 845, 850, 858, 871, 899, 924, 964, 973, 992, 1034, 1037, 1074, 1096, 1104, 1111, 1118, 1132, 1161, 1182, 1197, 1216, 1236, 1241, 1269, 1295, 1312, 1330, 1345, 1348, 1381, 1435, 1441, 1466, 1490, 1521, 1531, 1534, 1620, 1646, 1659, 2985, 3017, 3060, 3066, 3109, 3114, 3123, 3174, 3181, 3204, 3208, 3210, 3499, 3585
Zero-point energy: 611.1 kJ/mol
Entropy at 298.15 K (vibrations below 60 cm^-1 counted as 60): 489.8 J/(mol K)
Rotational constants (GHz): 1.061, 0.316, 0.268

28
NC[C@@H](Cc1ccc(Cl)cc1)[C@H]1CO1 C11H14ClNO
O 2.537 -1.283 -1.017
H -2.321 -2.304 -2.394
H 0.168 -0.559 2.151
H 2.296 0.151 1.209
C -3.160 -0.013 -0.040
Cl -4.738 -0.855 -2.065
C -3.267 -0.841 -1.148
C 3.198 -0.036 -1.263
H -0.217 -2.286 -1.084
C 0.899 1.679 0.661
H 0.858 -1.770 1.070
C 1.803 -0.069 -0.828
H -1.880 0.634 1.556
C 1.400 0.241 0.586
C 0.383 -0.789 1.109
H 0.006 1.780 0.041
C -1.977 -0.009 0.690
C -2.216 -1.662 -1.531
N 0.534 2.035 2.031
H 1.665 2.334 0.229
H 1.039 0.093 -1.583
C -1.040 -1.646 -0.789
H 3.436 0.156 -2.301
C -0.902 -0.821 0.328
H -3.992 0.615 0.245
H 1.358 2.034 2.620
H 3.966 0.218 -0.543
H 0.163 2.975 2.060

## NC[C@@H](Cc1ccc(Cl)cc1)c1ccncc1, C14H15ClN2

Frequencies (harmonic, cm-1): 20, 26, 44, 50, 80, 133, 142, 194, 203, 250, 268, 291, 317, 375, 384, 414, 415, 444, 456, 528, 557, 596, 643, 674, 677, 731, 762, 767, 823, 829, 840, 846, 857, 887, 912, 960, 979, 980, 996, 1004, 1011, 1036, 1050, 1060, 1091, 1103, 1120, 1122, 1135, 1167, 1185, 1197, 1230, 1236, 1244, 1262, 1277, 1311, 1332, 1336, 1354, 1362, 1402, 1427, 1439, 1448, 1491, 1518, 1531, 1532, 1609, 1621, 1646, 1648, 1660, 2972, 3035, 3050, 3070, 3086, 3167, 3171, 3172, 3181, 3185, 3194, 3211, 3212, 3502, 3589
Zero-point energy: 689.9 kJ/mol
Entropy at 298.15 K (vibrations below 60 cm^-1 counted as 60): 524.9 J/(mol K)
Rotational constants (GHz): 0.698, 0.246, 0.205

32
NC[C@@H](Cc1ccc(Cl)cc1)c1ccncc1 C14H15ClN2
Cl -1.810 3.350 -4.044
H 1.545 1.329 -1.202
H 0.087 -2.821 2.320
C 0.151 -0.824 2.745
C -2.039 2.749 -1.421
C 0.073 2.223 -2.470
H -1.319 -0.349 1.284
H -3.038 3.153 -1.494
C -1.217 2.729 -2.540
H 2.404 -1.012 0.879
H 1.239 -0.745 2.871
C 0.092 -2.536 -1.702
C -0.261 1.736 -0.117
C 0.542 1.730 -1.257
C -0.479 -1.765 -0.695
H -0.304 -0.170 3.490
H 1.312 1.195 1.223
H -1.549 -1.613 -0.670
H -2.191 2.268 0.656
H 3.242 -2.415 -0.966
N 1.401 -2.771 -1.808
H 0.697 2.216 -3.351
C 1.706 -1.431 0.166
H -0.161 1.735 2.015
C -1.553 2.251 -0.218
C 0.223 1.147 1.178
H -0.180 -2.487 3.888
C 2.182 -2.218 -0.874
N -0.370 -2.171 2.947
C -0.230 -0.312 1.360
H -0.534 -2.986 -2.463
C 0.337 -1.186 0.270

## NC[C@@H](Cc1ccc(F)cc1)c1ccco1, C13H14FNO

Frequencies (harmonic, cm-1): 22, 39, 51, 60, 88, 138, 162, 187, 219, 256, 306, 342, 353, 421, 426, 453, 491, 512, 565, 610, 639, 648, 708, 730, 746, 775, 819, 830, 844, 858, 860, 879, 898, 912, 926, 955, 976, 986, 1029, 1035, 1047, 1060, 1100, 1112, 1133, 1157, 1176, 1186, 1190, 1234, 1238, 1260, 1263, 1281, 1319, 1330, 1337, 1360, 1380, 1419, 1429, 1450, 1494, 1519, 1552, 1553, 1644, 1644, 1656, 1660, 2989, 3042, 3060, 3072, 3094, 3174, 3182, 3214, 3214, 3257, 3268, 3290, 3500, 3589
Zero-point energy: 645.3 kJ/mol
Entropy at 298.15 K (vibrations below 60 cm^-1 counted as 60): 505.0 J/(mol K)
Rotational constants (GHz): 0.917, 0.328, 0.273

30
NC[C@@H](Cc1ccc(F)cc1)c1ccco1 C13H14FNO
H 0.285 2.328 2.183
C 1.265 -3.038 -1.971
C -1.071 0.704 0.444
C 1.992 -1.930 -2.365
H -4.054 -0.602 0.036
C 2.042 -0.835 -1.510
H -2.148 0.724 -1.437
H 0.332 1.645 -0.775
N -0.616 3.598 0.698
C 0.659 -1.982 0.077
C -2.592 -0.354 1.620
H 2.504 -1.935 -3.316
H -2.961 -0.787 2.532
H -0.547 4.436 1.259
H 2.609 0.039 -1.804
H 2.347 0.896 0.497
C 0.596 -3.089 -0.762
F 1.212 -4.105 -2.789
H 0.040 -3.975 -0.493
H -1.550 3.232 0.830
C -2.106 0.454 -0.396
O -1.356 0.216 1.690
H 1.308 0.069 1.650
H 1.364 3.042 0.982
C 0.259 1.351 0.275
C 1.397 0.370 0.605
H 0.136 -2.003 1.024
C 0.371 2.613 1.127
C -3.099 -0.239 0.371
C 1.382 -0.844 -0.282

## NC[C@@H](Cc1ccc(N)cc1)C(F)F, C10H14F2N2

Frequencies (harmonic, cm-1): 29, 47, 57, 75, 118, 164, 174, 218, 231, 264, 271, 312, 344, 403, 417, 453, 486, 497, 532, 570, 632, 652, 678, 732, 795, 830, 831, 843, 863, 874, 904, 952, 971, 996, 1031, 1034, 1075, 1088, 1108, 1126, 1144, 1155, 1178, 1199, 1238, 1255, 1304, 1307, 1330, 1339, 1349, 1359, 1390, 1419, 1426, 1430, 1471, 1499, 1523, 1560, 1633, 1657, 1661, 1676, 3021, 3032, 3052, 3081, 3100, 3136, 3161, 3165, 3179, 3182, 3503, 3565, 3590, 3667
Zero-point energy: 613.8 kJ/mol
Entropy at 298.15 K (vibrations below 60 cm^-1 counted as 60): 493.6 J/(mol K)
Rotational constants (GHz): 1.403, 0.310, 0.294

28
NC[C@@H](Cc1ccc(N)cc1)C(F)F C10H14F2N2
C 0.205 -0.825 -0.536
C -1.665 -0.845 -2.084
N 0.024 2.293 2.487
H 0.269 0.221 4.035
F 1.929 -0.670 3.397
C -0.866 -0.315 -3.099
H -0.869 -0.066 1.830
H 1.113 0.350 -3.598
H 0.501 -2.080 1.169
F 0.007 -1.700 3.572
C 0.727 1.344 1.621
C 0.758 -1.072 0.842
C 0.995 -0.303 -1.557
H -2.704 -1.073 -2.287
N -1.380 -0.121 -4.385
H 0.622 1.564 0.555
H 1.791 1.388 1.859
H -2.374 0.037 -4.411
C 0.225 -0.072 1.876
H -0.889 0.572 -4.923
H 1.847 -1.014 0.818
H -0.922 2.427 2.153
H 2.038 -0.088 -1.364
C 0.579 -0.497 3.281
C 0.474 -0.050 -2.821
H 0.472 3.198 2.453
H -1.773 -1.511 -0.059
C -1.133 -1.094 -0.827